Computed reaction enthalpies from bond strengths (gas phase, 298.15 K, bond dissociation enthalpies in kJ/mol, ±2 kJ/mol)

C[Si](C)(C)n1nccn1 + C (methane) → Cc1cnn([Si](C)(C)C)n1 + [H][H] (hydrogen); broken C-H in C[Si](C)(C)n1nccn1 497.9, C-H in C (methane) 438.0; formed C-C in Cc1cnn([Si](C)(C)C)n1 463.2, H-H in [H][H] (hydrogen) 435.4; ΔH 935.9 - 898.6 = 37.3 kJ/mol

C=CC(O)CC=O + C (methane) → CC(O)CC=O + C=C (ethylene); broken C-C in C=CC(O)CC=O 404.6, C-H in C (methane) 438.0; formed C-C in CC(O)CC=O 365.3, C-H in C=C (ethylene) 462.1; ΔH 842.6 - 827.4 = 15.2 kJ/mol